Bond dissociation enthalpy by substituent, calculated (isolated molecules, 298.15 K, ±0.5 kcal/mol)

substituent	molecule	product	bond dissociation enthalpy (kcal/mol)
4-aminophenyl	CC(C)C(O)(O)Cc1ccc(N)cc1	CC(C)C([O])(O)Cc1ccc(N)cc1 + [H]	106.0
H	CC(C)C(C)(O)O	CC(C)C(C)([O])O + [H]	106.2
phenyl	CC(C)C(O)(O)Cc1ccccc1	CC(C)C([O])(O)Cc1ccccc1 + [H]	106.4
propynyl	CC#CCC(O)(O)C(C)C	CC#CCC([O])(O)C(C)C + [H]	106.8
4-(trifluoromethyl)phenyl	CC(C)C(O)(O)Cc1ccc(C(F)(F)F)cc1	CC(C)C([O])(O)Cc1ccc(C(F)(F)F)cc1 + [H]	107.1
aminomethyl	CC(C)C(O)(O)CCN	CC(C)C([O])(O)CCN + [H]	107.5
formyl	CC(C)C(O)(O)CC=O	CC(C)C([O])(O)CC=O + [H]	107.6

substituent	molecule	product	bond dissociation enthalpy (kcal/mol)
vinyl	C=CCCC	[CH2]C=C + [CH2]C	74.1
phenyl	CCCc1ccccc1	[CH2]C + [CH2]c1ccccc1	76.8
ethynyl	C#CCCC	C#C[CH2] + [CH2]C	78.2
dimethylamino	CCCN(C)C	[CH2]C + [CH2]N(C)C	80.2
methylthio	CCCSC	[CH2]C + [CH2]SC	81.0
amino	CCCN	[CH2]C + [CH2]N	81.5
formyl	CCCC=O	[CH2]C + [CH2]C=O	82.2
acetamido	CCCNC(C)=O	[CH2]C + [CH2]NC(C)=O	82.8
mercapto	CCCS	[CH2]C + [CH2]S	82.8
cyano	CCCC#N	[CH2]C + [CH2]C#N	83.1
acetyl	CCCC(C)=O	[CH2]C + [CH2]C(C)=O	83.5
methoxycarbonyl	CCCC(=O)OC	[CH2]C + [CH2]C(=O)OC	85.6
carboxy	CCCC(=O)O	[CH2]C + [CH2]C(=O)O	85.6
cyclopropyl	CCCC1CC1	[CH2]C + [CH2]C1CC1	85.8
carbamoyl	CCCC(N)=O	[CH2]C + [CH2]C(N)=O	85.8
hydroxy	CCCO (1-propanol)	[CH2]C + [CH2]O	85.8
methoxy	CCCOC	[CH2]C + [CH2]OC	86.1
methyl	CCCC (butane)	[CH2]C + [CH2]C	88.1
isopropyl	CCCC(C)C	[CH2]C + [CH2]C(C)C	88.2
tert-butyl	CCCC(C)(C)C	[CH2]C + [CH2]C(C)(C)C	88.2
chloro	CCCCl	[CH2]C + [CH2]Cl	88.3
H	CCC (propane)	[CH3] + [CH2]C	89.0
acetoxy	CCCOC(C)=O	[CH2]C + [CH2]OC(C)=O	89.1
bromo	CCCBr	[CH2]C + [CH2]Br	89.5
nitro	CCC[N+](=O)[O-]	[CH2]C + [CH2][N+](=O)[O-]	90.6
fluoro	CCCF	[CH2]C + [CH2]F	91.7
methylsulfonyl	CCCS(C)(=O)=O	[CH2]C + [CH2]S(C)(=O)=O	92.3
trifluoromethyl	CCCC(F)(F)F	[CH2]C + [CH2]C(F)(F)F	92.8